Bond dissociation enthalpies, computed (gas phase, 298.15 K, ±2 kJ/mol)

**CS(=O)c1cccc(C=Cc2ccncc2)c1**

| bond | radicals formed | bond dissociation enthalpy (kJ/mol) |
| --- | --- | --- |
| C-C | CS(=O)c1c[c]ccc1 + [CH]=Cc1ccncc1 | 492 |
| C-C | [CH]=Cc1cccc(S(C)=O)c1 + [c]1ccncc1 | 489 |
| C-H | CS(=O)c1cc[c]c(C=Cc2ccncc2)c1 + [H] | 474 |
| C-H | CS(=O)c1[c]ccc(C=Cc2ccncc2)c1 + [H] | 473 |
| C-H | CS(=O)c1c[c]cc(C=Cc2ccncc2)c1 + [H] | 472 |
| C-H | CS(=O)c1[c]c(C=Cc2ccncc2)ccc1 + [H] | 471 |
| C-H | CS(=O)c1cccc(C=Cc2[c]cncc2)c1 + [H] | 470 |
| C-H | CS(=O)c1cccc(C=Cc2c[c]ncc2)c1 + [H] | 450 |
| C-H | CS(=O)c1cccc(C=[C]c2ccncc2)c1 + [H] | 439 |
| C-H | CS(=O)c1cccc([C]=Cc2ccncc2)c1 + [H] | 437 |
| C-H | [CH2]S(=O)c1cccc(C=Cc2ccncc2)c1 + [H] | 428 |
| C-S | C[S]=O + [c]1cccc(C=Cc2ccncc2)c1 | 276 |
| C-S | [CH3] + O=[S]c1cccc(C=Cc2ccncc2)c1 | 215 |

**CC(=O)OCNC(=O)CC(=O)O**

| bond | radicals formed | bond dissociation enthalpy (kJ/mol) |
| --- | --- | --- |
| N-H | CC(=O)OC[N]C(=O)CC(=O)O + [H] | 471 |
| O-H | CC(=O)OCNC(=O)CC([O])=O + [H] | 468 |
| C-O | CC(=O)OCNC(=O)C[C]=O + [OH] | 462 |
| C-N | CC(=O)OC[NH] + O=[C]CC(=O)O | 424 |
| C-N | [CH2]OC(C)=O + [NH]C(=O)CC(=O)O | 423 |
| C-O | C[C]=O + [O]CNC(=O)CC(=O)O | 420 |
| C-H | [CH2]C(=O)OCNC(=O)CC(=O)O + [H] | 414 |
| C-H | CC(=O)O[CH]NC(=O)CC(=O)O + [H] | 412 |
| C-C | [CH3] + O=[C]OCNC(=O)CC(=O)O | 404 |
| C-H | CC(=O)OCNC(=O)[CH]C(=O)O + [H] | 389 |
| C-C | [CH2]C(=O)NCOC(C)=O + O=[C]O | 371 |
| C-O | CC([O])=O + [CH2]NC(=O)CC(=O)O | 361 |
| C-C | CC(=O)OCN[C]=O + [CH2]C(=O)O | 352 |

**COC(=S)CS(C)(=O)=O**

| bond | radicals formed | bond dissociation enthalpy (kJ/mol) |
| --- | --- | --- |
| C-H | [CH2]S(=O)(=O)CC(=S)OC + [H] | 437 |
| C-H | [CH2]OC(=S)CS(C)(=O)=O + [H] | 417 |
| C-O | C[O] + CS(=O)(=O)C[C]=S | 401 |
| C-H | COC(=S)[CH]S(C)(=O)=O + [H] | 399 |
| C-C | CO[C]=S + [CH2]S(C)(=O)=O | 380 |
| C-S | COC(=S)C[S](=O)=O + [CH3] | 306 |
| C-O | [CH3] + CS(=O)(=O)CC([O])=S | 270 |
| C-S | [CH2]C(=S)OC + C[S](=O)=O | 248 |

**CC(C)C1C(C)C1F**

| bond | radicals formed | bond dissociation enthalpy (kJ/mol) |
| --- | --- | --- |
| C-F | CC(C)C1[CH]C1C + [F] | 500 |
| C-H | CC(C)C1[C](F)C1C + [H] | 445 |
| C-H | CC(C)[C]1C(C)C1F + [H] | 443 |
| C-H | C[C]1C(F)C1C(C)C + [H] | 440 |
| C-H | [CH2]C(C)C1C(C)C1F + [H] | 426 |
| C-H | [CH2]C1C(F)C1C(C)C + [H] | 412 |
| C-C | CC(C)C1[CH]C1F + [CH3] | 411 |
| C-C | C[CH]C + CC1[CH]C1F | 405 |
| C-H | C[C](C)C1C(C)C1F + [H] | 401 |
| C-C | [CH3] + C[CH]C1C(C)C1F | 363 |

**CSc1ccc(F)nn1**

| bond | radicals formed | bond dissociation enthalpy (kJ/mol) |
| --- | --- | --- |
| C-F | CSc1cc[c]nn1 + [F] | 523 |
| C-H | CSc1c[c]c(F)nn1 + [H] | 474 |
| C-H | CSc1[c]cc(F)nn1 + [H] | 470 |
| C-H | [CH2]Sc1ccc(F)nn1 + [H] | 399 |
| C-S | C[S] + Fc1cc[c]nn1 | 362 |
| C-S | [CH3] + Fc1ccc([S])nn1 | 314 |

**CSCOc1cccc(S(C)(=O)=O)c1**

| bond | radicals formed | bond dissociation enthalpy (kJ/mol) |
| --- | --- | --- |
| C-H | CSCOc1cc[c]c(S(C)(=O)=O)c1 + [H] | 484 |
| C-H | CSCOc1c[c]cc(S(C)(=O)=O)c1 + [H] | 473 |
| C-H | CSCOc1[c]c(S(C)(=O)=O)ccc1 + [H] | 473 |
| C-H | CSCOc1[c]ccc(S(C)(=O)=O)c1 + [H] | 473 |
| C-H | [CH2]S(=O)(=O)c1cccc(OCSC)c1 + [H] | 437 |
| C-O | CSC[O] + CS(=O)(=O)c1c[c]ccc1 | 422 |
| C-H | [CH2]SCOc1cccc(S(C)(=O)=O)c1 + [H] | 398 |
| C-H | CS[CH]Oc1cccc(S(C)(=O)=O)c1 + [H] | 394 |
| C-S | CSCOc1c[c]ccc1 + C[S](=O)=O | 350 |
| C-S | [CH3] + CS(=O)(=O)c1cccc(OC[S])c1 | 312 |
| C-S | CSCOc1cccc([S](=O)=O)c1 + [CH3] | 301 |
| C-S | C[S] + [CH2]Oc1cccc(S(C)(=O)=O)c1 | 301 |
| C-O | [CH2]SC + CS(=O)(=O)c1cccc([O])c1 | 261 |